Calculated conformers of C=C/N=C/C=C/C(C)C (isolated molecules, atoms numbered as in the SMILES, hydrogens last, ±0.004 eV)

conformer,shape,energy above the lowest (eV)
1,C1-C2-N3-C4 -179°; N3-C4-C5-C6 -179°; C5-C6-C7-C8 -118°,0.000
2,C1-C2-N3-C4 -179°; N3-C4-C5-C6 -179°; C5-C6-C7-C8 3°,0.008
3,C1-C2-N3-C4 -180°; N3-C4-C5-C6 0°; C5-C6-C7-C8 119°,0.110
4,C1-C2-N3-C4 -180°; N3-C4-C5-C6 2°; C5-C6-C7-C8 3°,0.121